**Electron affinities of radicals, computed (isolated molecules, 298.15 K, ±0.6 kcal/mol)**

radical: anion | electron affinity (kcal/mol)
[CH2]S(=O)(=O)CSC1COC(S(C)(=O)=O)O1: [CH2-]S(=O)(=O)CSC1COC(S(C)(=O)=O)O1 | 65.0
CS(=O)(=O)[CH]SC1COC(S(C)(=O)=O)O1: CS(=O)(=O)[CH-]SC1COC(S(C)(=O)=O)O1 | 65.5
CS(=O)(=O)CSC1CO[C](S(C)(=O)=O)O1: CS(=O)(=O)CSC1CO[C-](S(C)(=O)=O)O1 | 48.9
[CH2]S(=O)(=O)C1OCC(SCS(C)(=O)=O)O1: [CH2-]S(=O)(=O)C1OCC(SCS(C)(=O)=O)O1 | 65.1
[NH]CC1CC([N+](=O)[O-])OC1=O: [NH-]CC1CC([N+](=O)[O-])OC1=O | 39.3
NC[C]1CC([N+](=O)[O-])OC1=O: NC[C-]1CC([N+](=O)[O-])OC1=O | 55.2
COC(=O)C([N]C(=O)c1ccccc1)[N+](=O)[O-]: COC(=O)C([N-]C(=O)c1ccccc1)[N+](=O)[O-] | 89.7
[O]N=Cc1cnnnc1: [O-]N=Cc1cnnnc1 | 63.7
[C]#Cc1ccnc(C(=O)O)c1: [C-]#Cc1ccnc(C(=O)O)c1 | 92.4
C#Cc1ccnc(C([O])=O)c1: C#Cc1ccnc(C(=O)[O-])c1 | 84.8
CC([O])C(O)c1ccc(N)cc1: CC([O-])C(O)c1ccc(N)cc1 | 60.7
CC(O)C([O])c1ccc(N)cc1: CC(O)C([O-])c1ccc(N)cc1 | 61.4
CC(O)C(O)c1ccc([NH])cc1: CC(O)C(O)c1ccc([NH-])cc1 | 46.0
C=C[CH]C(=O)Nc1cccc(C(=O)O)c1: C=C[CH-]C(=O)Nc1cccc(C(=O)O)c1 | 48.0
C=CCC(=O)[N]c1cccc(C(=O)O)c1: C=CCC(=O)[N-]c1cccc(C(=O)O)c1 | 71.7
C=CCC(=O)Nc1cccc(C([O])=O)c1: C=CCC(=O)Nc1cccc(C(=O)[O-])c1 | 86.2